Heats of reaction, computed (gas phase, 298.15 K, ±0.03 eV)

reaction: ΔH (eV); ΔG (eV)
- CC(CCN)C(Br)CBr = C=CC(C)CCN + BrBr: 1.199; 0.689
- CC(CCN)C1CC=CCC1 = C=CC(C)CCN + C=CC=C: 1.624; 0.965